# Conformers, computed (gas phase, atoms numbered as in the SMILES, hydrogens last, from a machine-learned potential, ±0.004 eV)

## C[Si](C)(C)CC(=O)CC1CC1

conformer: shape | relative energy (eV)
1: C1-Si2-C5-C6 65°; Si2-C5-C6-O7 -79°; C5-C6-C8-C9 -168°; C6-C8-C9-C10 161° | 0.000
2: C1-Si2-C5-C6 -54°; Si2-C5-C6-O7 -77°; C5-C6-C8-C9 -177°; C6-C8-C9-C10 -158° | 0.019
3: C1-Si2-C5-C6 -68°; Si2-C5-C6-O7 78°; C5-C6-C8-C9 -76°; C6-C8-C9-C10 -145° | 0.028
4: C1-Si2-C5-C6 62°; Si2-C5-C6-O7 -83°; C5-C6-C8-C9 65°; C6-C8-C9-C10 -163° | 0.030

## C[Si](C)(C)CC(=O)C[C@H]1CO1

1: C1-Si2-C5-C6 -174°; Si2-C5-C6-O7 89°; C5-C6-C8-C9 144°; C6-C8-C9-C10 -151° | 0.000
2: C1-Si2-C5-C6 -53°; Si2-C5-C6-O7 -78°; C5-C6-C8-C9 -169°; C6-C8-C9-C10 98° | 0.022
3: C1-Si2-C5-C6 -52°; Si2-C5-C6-O7 -83°; C5-C6-C8-C9 75°; C6-C8-C9-C10 -148° | 0.025
4: C1-Si2-C5-C6 -66°; Si2-C5-C6-O7 78°; C5-C6-C8-C9 173°; C6-C8-C9-C10 96° | 0.032

## C[Si](C)(C)CC(=O)CCC(=O)O

1: C1-Si2-C5-C6 171°; Si2-C5-C6-O7 -87°; C5-C6-C8-C9 -166°; C6-C8-C9-C10 65°; C8-C9-C10-O11 14° | 0.000
2: C1-Si2-C5-C6 171°; Si2-C5-C6-O7 76°; C5-C6-C8-C9 176°; C6-C8-C9-C10 69°; C8-C9-C10-O11 23° | 0.075
3: C1-Si2-C5-C6 -66°; Si2-C5-C6-O7 -83°; C5-C6-C8-C9 -173°; C6-C8-C9-C10 60°; C8-C9-C10-O11 -156° | 0.101
4: C1-Si2-C5-C6 178°; Si2-C5-C6-O7 -92°; C5-C6-C8-C9 143°; C6-C8-C9-C10 -66°; C8-C9-C10-O11 0° | 0.106